Relaxed molecules: calculated positions (Å); atoms in no particular order

29
C9H18O2
O 0.972 1.367 1.173
C 1.949 1.211 -1.306
H -1.415 -2.430 2.698
C -1.830 0.202 2.035
C 0.894 0.301 0.613
C 0.859 2.087 -1.886
H 0.627 -1.807 0.656
H -2.857 -2.292 1.688
H 0.258 1.517 -2.594
H 3.360 1.433 -2.901
H 2.285 0.040 -3.076
H 1.306 2.930 -2.412
H -1.504 0.076 3.068
C -1.765 -0.724 -0.283
H -1.352 -1.488 -0.943
O 1.354 0.078 -0.631
C 0.264 -0.934 1.198
C 2.860 0.630 -2.362
H -2.853 -0.791 -0.320
H 3.615 -0.011 -1.912
H -1.497 1.183 1.699
H 0.217 2.474 -1.098
H 2.520 1.769 -0.565
C -1.278 -0.913 1.152
H -1.407 -3.079 1.054
H 0.586 -1.003 2.237
C -1.766 -2.260 1.679
H -2.921 0.181 2.018
H -1.477 0.252 -0.677

Bonds of each atom but hydrogen, with their lengths:
O1: C5 1.207
C2: C6 1.514, O16 1.447, C18 1.511, H23 1.089
C4: H13 1.091, H21 1.089, C24 1.526, H28 1.091
C5: O1 1.207, O16 1.345, C17 1.505
C6: C2 1.514, H9 1.090, H12 1.090, H22 1.088
C14: H15 1.091, H19 1.091, C24 1.527, H29 1.091
O16: C2 1.447, C5 1.345
C17: C5 1.505, H7 1.090, C24 1.543, H26 1.090
C18: C2 1.511, H10 1.089, H11 1.090, H20 1.088
C24: C4 1.526, C14 1.527, C17 1.543, C27 1.527
C27: H3 1.091, H8 1.092, C24 1.527, H25 1.091

Double bond: O1=C5

SMILES: CC(C)OC(=O)CC(C)(C)C

Atoms in the order of the SMILES: C6, C2, C18, O16, C5, O1, C17, C24, C4, C27, C14

---

11
C3H5ClFN
N 0.608 -0.093 -1.084
H 0.479 -2.135 -1.349
H -0.282 -1.594 0.162
Cl 1.508 2.258 -0.475
H -0.323 1.898 1.407
C -0.104 -1.346 -0.884
F -1.474 0.328 0.920
C -0.214 0.868 1.078
C 0.552 0.814 -0.226
H -1.066 -1.291 -1.392
H 0.315 0.294 1.840

Bonds of each atom but hydrogen, with their lengths:
N1: C6 1.455, C9 1.250
Cl4: C9 1.750
C6: N1 1.455, H2 1.086, H3 1.090, H10 1.089
F7: C8 1.380
C8: H5 1.087, F7 1.380, C9 1.513, H11 1.091
C9: N1 1.250, Cl4 1.750, C8 1.513

Double bond: N1=C9

SMILES: C/N=C(/Cl)CF

Atoms in the order of the SMILES: C6, N1, C9, Cl4, C8, F7